## Calculated geometry (isolated molecules, Å, at the energy minimum)

### CC(=O)O/C=C(\O)CO, C5H8O4

17
CC(=O)O/C=C(\O)CO C5H8O4
C -1.339 -2.740 -1.310
C -1.295 -1.751 -0.188
O -1.943 -1.788 0.819
O -0.387 -0.771 -0.456
C -0.216 0.210 0.513
C 0.618 1.209 0.231
O 1.307 1.304 -0.942
C 0.910 2.338 1.155
O 2.279 2.386 1.518
H -2.129 -3.458 -1.123
H -0.381 -3.252 -1.376
H -1.509 -2.226 -2.253
H -0.761 0.098 1.432
H 1.109 0.528 -1.475
H 0.342 2.217 2.073
H 0.607 3.276 0.679
H 2.789 2.420 0.705

Rotational constants (GHz): 4.358, 0.715, 0.639

### NS(=O)(=O)[C@H]1C[C@H](/C=N\c2cnncn2)C[C@@H]1CCO, C11H17N5O3S

37
NS(=O)(=O)[C@H]1C[C@H](/C=N\c2cnncn2)C[C@@H]1CCO C11H17N5O3S
N -2.190 2.371 1.297
S -2.024 0.716 1.265
O -2.316 0.318 -0.077
O -2.745 0.171 2.371
C -0.290 0.456 1.579
C -0.011 -1.050 1.423
C 0.448 -1.191 -0.030
C 1.209 -2.453 -0.269
N 1.124 -3.256 -1.255
C 0.284 -2.971 -2.328
C -0.685 -3.915 -2.712
N -1.462 -3.726 -3.760
N -1.297 -2.610 -4.485
C -0.364 -1.757 -4.093
N 0.452 -1.866 -3.032
C 1.333 0.047 -0.213
C 0.634 1.176 0.569
C 1.644 2.103 1.241
C 1.039 3.292 1.970
O 0.280 4.126 1.116
H -2.667 2.651 2.145
H -2.721 2.652 0.480
H -0.147 0.792 2.605
H -0.867 -1.672 1.680
H 0.807 -1.316 2.096
H -0.411 -1.125 -0.695
H 1.935 -2.721 0.500
H -0.826 -4.829 -2.154
H -0.257 -0.870 -4.701
H 1.484 0.286 -1.263
H 2.315 -0.145 0.231
H 0.029 1.761 -0.125
H 2.326 2.477 0.474
H 2.244 1.523 1.950
H 0.428 2.954 2.815
H 1.838 3.908 2.380
H -0.573 3.694 1.003

Rotational constants (GHz): 0.538, 0.175, 0.163

### NS(=O)(=O)[C@H]1C[C@@H](/C=N\c2cnncn2)C[C@H]1CCO, C11H17N5O3S

37
NS(=O)(=O)[C@H]1C[C@@H](/C=N\c2cnncn2)C[C@H]1CCO C11H17N5O3S
N 1.148 0.438 2.289
S 1.322 0.866 0.725
O 0.346 1.869 0.415
O 2.720 1.127 0.518
C 0.879 -0.626 -0.158
C -0.571 -1.017 0.180
C -1.440 -0.606 -1.032
C -2.684 0.219 -0.855
N -3.296 0.655 0.167
C -2.926 0.431 1.477
C -2.174 1.410 2.163
N -1.734 1.199 3.384
N -2.106 0.073 4.025
C -2.905 -0.754 3.374
N -3.330 -0.659 2.103
C -0.484 0.119 -2.004
C 0.889 -0.472 -1.696
C 2.035 0.272 -2.372
C 3.345 -0.503 -2.396
O 3.770 -0.945 -1.120
H 0.402 0.922 2.777
H 2.029 0.442 2.779
H 1.610 -1.358 0.177
H -0.884 -0.572 1.116
H -0.627 -2.094 0.328
H -1.784 -1.516 -1.533
H -3.135 0.499 -1.808
H -1.866 2.323 1.675
H -3.225 -1.626 3.928
H -0.476 1.189 -1.797
H -0.767 -0.029 -3.046
H 0.899 -1.506 -2.064
H 1.747 0.457 -3.410
H 2.180 1.250 -1.913
H 3.224 -1.406 -2.996
H 4.117 0.109 -2.873
H 3.753 -0.184 -0.529

Rotational constants (GHz): 0.618, 0.234, 0.196

### CN(C)CN(CC#N)[C@H](B(O)O)C(=O)[C@@H]1NCN[C@]1(N)C(N)=O, C11H22BN7O4

45
CN(C)CN(CC#N)[C@H](B(O)O)C(=O)[C@@H]1NCN[C@]1(N)C(N)=O C11H22BN7O4
C -0.323 -1.968 2.739
N -0.111 -0.577 2.382
C -0.771 0.315 3.320
C 1.294 -0.231 2.255
N 1.904 -0.671 0.995
C 2.653 -1.918 1.073
C 3.739 -1.834 2.056
N 4.591 -1.786 2.836
C 0.976 -0.722 -0.137
B 1.801 -0.665 -1.511
O 1.307 -1.325 -2.590
O 2.966 0.017 -1.567
C 0.082 0.499 -0.155
O 0.459 1.578 0.251
C -1.312 0.363 -0.742
N -1.600 -0.904 -1.398
C -2.697 -0.545 -2.289
N -2.383 0.769 -2.858
C -1.720 1.498 -1.775
N -2.567 2.473 -1.113
C -0.472 2.170 -2.360
N -0.274 3.450 -2.009
O 0.261 1.538 -3.109
H 0.177 -2.240 3.680
H 0.044 -2.622 1.950
H -1.389 -2.154 2.847
H -1.830 0.066 3.367
H -0.359 0.245 4.337
H -0.670 1.342 2.973
H 1.359 0.853 2.292
H 1.896 -0.637 3.078
H 2.043 -2.796 1.317
H 3.113 -2.110 0.102
H 0.329 -1.606 -0.110
H 1.770 -1.093 -3.398
H 3.151 0.423 -0.712
H -1.981 0.469 0.119
H -0.807 -1.155 -1.984
H -3.613 -0.470 -1.700
H -2.840 -1.287 -3.070
H -1.683 0.628 -3.581
H -3.088 2.978 -1.820
H -3.249 2.003 -0.533
H -0.795 3.792 -1.219
H 0.621 3.850 -2.228

Rotational constants (GHz): 0.413, 0.196, 0.170

### CN(C)CN(CC#N)[C@H](B(O)O)C(=O)[C@@H]1NCN[C@@]1(N)C(N)=O, C11H22BN7O4

45
CN(C)CN(CC#N)[C@H](B(O)O)C(=O)[C@@H]1NCN[C@@]1(N)C(N)=O C11H22BN7O4
C 2.100 -2.314 1.589
N 0.794 -1.892 1.127
C 0.191 -2.857 0.224
C -0.109 -1.494 2.170
N -0.889 -0.340 1.715
C -1.958 -0.064 2.668
C -2.938 -1.156 2.687
N -3.708 -2.018 2.713
C 0.012 0.807 1.575
B -0.739 2.220 1.409
O -1.833 2.402 0.640
O -0.275 3.315 2.066
C 1.010 0.641 0.432
O 2.165 0.978 0.594
C 0.545 0.154 -0.937
N 1.650 -0.564 -1.567
C 1.520 -0.276 -2.982
N 1.053 1.111 -3.108
C 0.143 1.290 -1.980
N 0.296 2.657 -1.507
C -1.311 1.034 -2.408
N -1.526 0.970 -3.728
O -2.203 0.924 -1.572
H 2.063 -3.222 2.207
H 2.563 -1.513 2.163
H 2.725 -2.515 0.721
H 0.108 -3.850 0.686
H -0.809 -2.522 -0.045
H 0.794 -2.926 -0.679
H -0.806 -2.293 2.448
H 0.472 -1.222 3.065
H -1.588 0.076 3.695
H -2.486 0.843 2.378
H 0.657 0.889 2.467
H -2.053 1.679 0.021
H 0.526 3.146 2.562
H -0.314 -0.497 -0.801
H 2.503 -0.135 -1.214
H 0.763 -0.933 -3.413
H 2.457 -0.421 -3.512
H 1.844 1.721 -2.925
H -0.485 2.932 -0.921
H 0.279 3.276 -2.310
H -0.740 1.094 -4.343
H -2.463 0.863 -4.070

Rotational constants (GHz): 0.331, 0.232, 0.203

### COC1(SCN2CC[C@H]3N[C@H](NC(C)=O)C[C@@H]32)CC1, C13H23N3O2S

42
COC1(SCN2CC[C@H]3N[C@H](NC(C)=O)C[C@@H]32)CC1 C13H23N3O2S
C -0.314 2.713 2.293
O 0.851 1.926 2.469
C 1.941 2.401 1.734
S 1.848 2.282 -0.040
C 2.345 0.537 -0.385
N 1.463 -0.531 -0.033
C 1.498 -0.991 1.387
C 0.046 -1.410 1.746
C -0.546 -1.557 0.361
N -1.968 -1.483 0.037
C -1.981 -0.993 -1.364
N -2.452 -2.084 -2.197
C -2.774 -1.883 -3.497
C -3.404 -3.055 -4.210
O -2.571 -0.813 -4.050
C -0.533 -0.536 -1.738
C 0.065 -0.383 -0.356
C 2.651 3.602 2.296
C 3.259 2.223 2.412
H -0.134 3.748 2.593
H -0.642 2.697 1.251
H -1.081 2.278 2.928
H 3.317 0.372 0.078
H 2.478 0.563 -1.467
H 2.182 -1.837 1.463
H 1.841 -0.206 2.059
H -0.448 -0.600 2.286
H 0.017 -2.310 2.355
H -0.148 -2.468 -0.098
H -2.410 -0.789 0.628
H -2.675 -0.158 -1.467
H -2.748 -2.912 -1.710
H -4.469 -2.861 -4.323
H -3.269 -3.994 -3.678
H -2.970 -3.131 -5.203
H -0.030 -1.330 -2.291
H -0.552 0.362 -2.348
H -0.344 0.537 0.098
H 2.224 4.023 3.194
H 3.097 4.302 1.607
H 4.115 1.992 1.798
H 3.227 1.754 3.384

Rotational constants (GHz): 0.777, 0.162, 0.156